**Enthalpies of homolysis, calculated (gas phase, 298.15 K, ±0.5 kcal/mol)**

CC(Cl)CC(=O)O

bond	radicals formed	enthalpy of homolysis (kcal/mol)
C-C	methyl radical, [CH3] + O=C(O)C[CH]Cl	89.3
C-Cl	C[CH]CC(=O)O + chlorine atom, [Cl]	84.6
C-C	C[CH]Cl + [CH2]C(=O)O	83.9
C-C	[CH2]C(C)Cl + O=[C]O	92.0
C-O	CC(Cl)C[C]=O + hydroxyl radical, [OH]	109.6
C-H	[CH2]C(Cl)CC(=O)O + hydrogen atom, [H]	102.2
C-H	C[C](Cl)CC(=O)O + hydrogen atom, [H]	97.5
C-H	CC(Cl)[CH]C(=O)O + hydrogen atom, [H]	95.3
O-H	CC(Cl)CC([O])=O + hydrogen atom, [H]	110.6

CCc1cnc(C(=O)OC)nc1

bond	radicals formed	enthalpy of homolysis (kcal/mol)
C-C	methyl radical, [CH3] + [CH2]c1cnc(C(=O)OC)nc1	77.8
C-C	ethyl radical, [CH2]C + COC(=O)c1nc[c]cn1	105.0
C-C	CCc1cn[c]nc1 + CO[C]=O	98.0
C-O	CCc1cnc([C]=O)nc1 + methoxy radical, C[O]	98.7
C-O	CCc1cnc(C([O])=O)nc1 + methyl radical, [CH3]	85.8
C-H	[CH2]Cc1cnc(C(=O)OC)nc1 + hydrogen atom, [H]	102.0
C-H	C[CH]c1cnc(C(=O)OC)nc1 + hydrogen atom, [H]	87.3
C-H	CCc1[c]nc(C(=O)OC)nc1 + hydrogen atom, [H]	106.0
C-H	[CH2]OC(=O)c1ncc(CC)cn1 + hydrogen atom, [H]	99.0

O=C(NCBr)c1cccc(Br)c1

bond	radicals formed	enthalpy of homolysis (kcal/mol)
C-N	O=[C]c1cccc(Br)c1 + [NH]CBr	96.0
C-N	[NH]C(=O)c1cccc(Br)c1 + [CH2]Br	94.3
C-Br	[CH2]NC(=O)c1cccc(Br)c1 + bromine atom, [Br]	63.7
C-C	O=[C]NCBr + Brc1c[c]ccc1	101.9
C-Br	O=C(NCBr)c1c[c]ccc1 + bromine atom, [Br]	81.7
N-H	O=C([N]CBr)c1cccc(Br)c1 + hydrogen atom, [H]	107.0
C-H	O=C(N[CH]Br)c1cccc(Br)c1 + hydrogen atom, [H]	95.4
C-H	O=C(NCBr)c1[c]ccc(Br)c1 + hydrogen atom, [H]	111.4
C-H	O=C(NCBr)c1c[c]cc(Br)c1 + hydrogen atom, [H]	113.1
C-H	O=C(NCBr)c1cc[c]c(Br)c1 + hydrogen atom, [H]	114.3
C-H	O=C(NCBr)c1[c]c(Br)ccc1 + hydrogen atom, [H]	111.9

O=CCP(=O)(O)O

bond	radicals formed	enthalpy of homolysis (kcal/mol)
C-C	formyl radical, [CH]=O + [CH2]P(=O)(O)O	83.8
C-P	[CH2]C=O + O=[P](O)O	85.2
O-P	O=CC[P](=O)O + hydroxyl radical, [OH]	122.1
C-H	O=[C]CP(=O)(O)O + hydrogen atom, [H]	91.1
C-H	O=C[CH]P(=O)(O)O + hydrogen atom, [H]	94.5
O-H	[O]P(=O)(O)CC=O + hydrogen atom, [H]	116.0

2-vinylfuran, C=Cc1ccco1

bond	radicals formed	enthalpy of homolysis (kcal/mol)
C-C	vinyl radical, [CH]=C + [c]1ccco1	126.2
C-H	[CH]=Cc1ccco1 + hydrogen atom, [H]	112.9
C-H	C=[C]c1ccco1 + hydrogen atom, [H]	104.7
C-H	C=Cc1[c]cco1 + hydrogen atom, [H]	120.0
C-H	C=Cc1c[c]co1 + hydrogen atom, [H]	119.9
C-H	C=Cc1cc[c]o1 + hydrogen atom, [H]	119.8

CC(=O)Nc1cccc(OC(C)=O)n1

bond	radicals formed	enthalpy of homolysis (kcal/mol)
C-C	methyl radical, [CH3] + CC(=O)Oc1cccc(N[C]=O)n1	88.9
C-N	acetyl radical, C[C]=O + CC(=O)Oc1cccc([NH])n1	86.9
C-N	CC([NH])=O + CC(=O)Oc1ccc[c]n1	111.8
C-O	CC(=O)Nc1ccc[c]n1 + CC([O])=O	98.8
C-O	CC(=O)Nc1cccc([O])n1 + acetyl radical, C[C]=O	78.3
C-C	CC(=O)Nc1cccc(O[C]=O)n1 + methyl radical, [CH3]	92.3
C-H	[CH2]C(=O)Nc1cccc(OC(C)=O)n1 + hydrogen atom, [H]	98.0
N-H	CC(=O)[N]c1cccc(OC(C)=O)n1 + hydrogen atom, [H]	104.0
C-H	CC(=O)Nc1[c]ccc(OC(C)=O)n1 + hydrogen atom, [H]	115.1
C-H	CC(=O)Nc1c[c]cc(OC(C)=O)n1 + hydrogen atom, [H]	112.9
C-H	CC(=O)Nc1cc[c]c(OC(C)=O)n1 + hydrogen atom, [H]	115.8
C-H	[CH2]C(=O)Oc1cccc(NC(C)=O)n1 + hydrogen atom, [H]	98.6

CC(=O)NC1CCC(CN)CC1Cl

bond	radicals formed	enthalpy of homolysis (kcal/mol)
C-C	methyl radical, [CH3] + NCC1CCC(N[C]=O)C(Cl)C1	88.7
C-N	acetyl radical, C[C]=O + [NH]C1CCC(CN)CC1Cl	98.0
C-N	CC([NH])=O + NCC1CC[CH]C(Cl)C1	98.6
C-C	CC(=O)NC1CC[CH]CC1Cl + [CH2]N	82.4
C-N	[CH2]C1CCC(NC(C)=O)C(Cl)C1 + amino radical, [NH2]	86.0
C-Cl	CC(=O)NC1[CH]CC(CN)CC1 + chlorine atom, [Cl]	88.1
C-H	[CH2]C(=O)NC1CCC(CN)CC1Cl + hydrogen atom, [H]	98.6
N-H	CC(=O)[N]C1CCC(CN)CC1Cl + hydrogen atom, [H]	108.1
C-H	CC(=O)N[C]1CCC(CN)CC1Cl + hydrogen atom, [H]	93.9
C-H	CC(=O)NC1[CH]CC(CN)CC1Cl + hydrogen atom, [H]	100.1
C-H	CC(=O)NC1C[CH]C(CN)CC1Cl + hydrogen atom, [H]	99.3
C-H	CC(=O)NC1CC[C](CN)CC1Cl + hydrogen atom, [H]	97.8
C-H	CC(=O)NC1CCC([CH]N)CC1Cl + hydrogen atom, [H]	92.2
N-H	CC(=O)NC1CCC(C[NH])CC1Cl + hydrogen atom, [H]	99.6
C-H	CC(=O)NC1CCC(CN)[CH]C1Cl + hydrogen atom, [H]	98.0
C-H	CC(=O)NC1CCC(CN)C[C]1Cl + hydrogen atom, [H]	98.1

CSN1CCC(C(N)=O)CC1

bond	radicals formed	enthalpy of homolysis (kcal/mol)
C-S	methyl radical, [CH3] + NC(=O)C1CCN([S])CC1	58.1
N-S	C[S] + NC(=O)C1CC[N]CC1	62.4
C-C	CSN1CC[CH]CC1 + N[C]=O	86.1
C-N	CSN1CCC([C]=O)CC1 + amino radical, [NH2]	98.2
C-H	[CH2]SN1CCC(C(N)=O)CC1 + hydrogen atom, [H]	94.0
C-H	CSN1[CH]CC(C(N)=O)CC1 + hydrogen atom, [H]	92.7
C-H	CSN1C[CH]C(C(N)=O)CC1 + hydrogen atom, [H]	100.3
C-H	CSN1CC[C](C(N)=O)CC1 + hydrogen atom, [H]	93.0
N-H	CSN1CCC(C([NH])=O)CC1 + hydrogen atom, [H]	111.7